Conformers of CP(C)CO/C=C\Cl (computed, isolated molecules, atoms numbered as in the SMILES, hydrogens last, ±0.004 eV)

conformer,shape,energy above the lowest (eV)
1,C1-P2-C4-O5 52°; P2-C4-O5-C6 -176°; C4-O5-C6-C7 -169°,0.000
2,C1-P2-C4-O5 50°; P2-C4-O5-C6 102°; C4-O5-C6-C7 -163°,0.010
3,C1-P2-C4-O5 50°; P2-C4-O5-C6 104°; C4-O5-C6-C7 -159°,0.010
4,C1-P2-C4-O5 172°; P2-C4-O5-C6 73°; C4-O5-C6-C7 -174°,0.048
5,C1-P2-C4-O5 70°; P2-C4-O5-C6 174°; C4-O5-C6-C7 166°,0.080